Computed enthalpies of isomers (isolated molecules, 298.15 K):

C7H12FO2P (±0.2 kcal/mol)

isomer: enthalpy above the lowest of these (kcal/mol)
CP(C)[C@@H]1C(=O)OC[C@H]1CF: 0.0
CP(C)[C@@H]1C(=O)OC[C@@H]1CF: 1.4

C18H26OS2 (±0.9 kcal/mol)

C=C[C@@H]1C[C@@H]([C@@H](C)c2ccc(CCO)c(S)c2)SC[C@H]1C: 4.2
c1ccc(O[C@@H]2C[C@@H](CC[C@H]3CCCCSC3)CS2)cc1: 0.0